**Isomers of C7H8O2S (calculated, gas phase, 298.15 K, ±0.2 kcal/mol)**

isomer: relative enthalpy (kcal/mol)
OOC/C=C/c1cccs1: 0.0
OOC/C=C\c1cccs1: 2.5